Proton affinities (calculated, gas phase, 298.15 K, machine-learned potential, ±0.019 eV):

CN1CCC(N)C1

ion formed,atom,proton affinity (eV)
C[NH+]1CCC(N)C1,N,10.236
CN1CCC([NH3+])C1,N,9.826

CN1CCC(O)C1

ion formed,atom,proton affinity (eV)
C[NH+]1CCC(O)C1,N,10.027

CN1CCC(S)C1

ion formed,atom,proton affinity (eV)
C[NH+]1CCC(S)C1,N,9.971